**Computed effects of one substituent (isolated molecules, 298.15 K, from a machine-learned potential, ±0.03 eV)**

Bond dissociation enthalpy:

| substituent | molecule | product | bond dissociation enthalpy (eV) |
| --- | --- | --- | --- |
| ethyl | CCc1ccc(NC(C)=O)[nH]1 | CCc1[c]cc(NC(C)=O)[nH]1 + [H] | 5.176 |
| methyl | CC(=O)Nc1ccc(C)[nH]1 | CC(=O)Nc1c[c]c(C)[nH]1 + [H] | 5.180 |
| benzyl | CC(=O)Nc1ccc(Cc2ccccc2)[nH]1 | CC(=O)Nc1c[c]c(Cc2ccccc2)[nH]1 + [H] | 5.181 |
| hydroxy | CC(=O)Nc1ccc(O)[nH]1 | CC(=O)Nc1c[c]c(O)[nH]1 + [H] | 5.219 |
| nitro | CC(=O)Nc1ccc([N+](=O)[O-])[nH]1 | CC(=O)Nc1c[c]c([N+](=O)[O-])[nH]1 + [H] | 5.281 |

| substituent | molecule | product | bond dissociation enthalpy (eV) |
| --- | --- | --- | --- |
| tert-butyl | CP(C)CSSCC(C)(C)C | [CH2]P(C)C + CC(C)(C)CS[S] | 2.350 |
| H | CSSCP(C)C | CS[S] + [CH2]P(C)C | 2.359 |
| cyclopropyl | CP(C)CSSCC1CC1 | [CH2]P(C)C + [S]SCC1CC1 | 2.362 |
| silyl | CP(C)CSSC[SiH3] | [CH2]P(C)C + [SiH3]CS[S] | 2.372 |
| methylsulfonyl | CP(C)CSSCS(C)(=O)=O | [CH2]P(C)C + CS(=O)(=O)CS[S] | 2.529 |

Hydrolysis of the C(=O)-N bond with O:

| substituent | molecule | product | reaction enthalpy (eV) |
| --- | --- | --- | --- |
| nitro | O=C(CBr)Nc1cccc([N+](=O)[O-])c1 | Nc1cccc([N+](=O)[O-])c1 + O=C(O)CBr | 0.205 |
| fluoro | O=C(CBr)Nc1cccc(F)c1 | Nc1cccc(F)c1 + O=C(O)CBr | 0.233 |
| methoxycarbonyl | COC(=O)c1cccc(NC(=O)CBr)c1 | COC(=O)c1cccc(N)c1 + O=C(O)CBr | 0.246 |
| phenyl | O=C(CBr)Nc1cccc(-c2ccccc2)c1 | Nc1cccc(-c2ccccc2)c1 + O=C(O)CBr | 0.259 |
| tert-butyl | CC(C)(C)c1cccc(NC(=O)CBr)c1 | CC(C)(C)c1cccc(N)c1 + O=C(O)CBr | 0.283 |